Bond dissociation enthalpies (calculated, gas phase, 298.15 K, from a machine-learned potential, ±2 kJ/mol)

CC#CCC(=S)OCCl

bond	radicals formed	bond dissociation enthalpy (kJ/mol)
C-C	methyl radical, [CH3] + [C]#CCC(=S)OCCl	528.5
C-C	[C]#CC + [CH2]C(=S)OCCl	460.9
C-C	[CH2]C#CC + S=[C]OCCl	322.3
C-O	CC#CC[C]=S + [O]CCl	383.5
C-O	CC#CCC([O])=S + [CH2]Cl	243.1
C-Cl	[CH2]OC(=S)CC#CC + chlorine atom, [Cl]	341.3
C-H	[CH2]C#CCC(=S)OCCl + hydrogen atom, [H]	381.8
C-H	CC#C[CH]C(=S)OCCl + hydrogen atom, [H]	328.3
C-H	CC#CCC(=S)O[CH]Cl + hydrogen atom, [H]	410.3

NCC1CCN(CO)C(=O)C1

bond	radicals formed	bond dissociation enthalpy (kJ/mol)
C-N	amino radical, [NH2] + [CH2]C1CCN(CO)C(=O)C1	360.1
C-C	[CH2]N + O=C1C[CH]CCN1CO	341.8
C-N	NCC1CC[N]C(=O)C1 + [CH2]O	398.0
C-O	[CH2]N1CCC(CN)CC1=O + hydroxyl radical, [OH]	386.4
N-H	[NH]CC1CCN(CO)C(=O)C1 + hydrogen atom, [H]	414.3
C-H	N[CH]C1CCN(CO)C(=O)C1 + hydrogen atom, [H]	387.8
C-H	NC[C]1CCN(CO)C(=O)C1 + hydrogen atom, [H]	406.4
C-H	NCC1[CH]CN(CO)C(=O)C1 + hydrogen atom, [H]	411.6
C-H	NCC1C[CH]N(CO)C(=O)C1 + hydrogen atom, [H]	383.2
C-H	NCC1CCN([CH]O)C(=O)C1 + hydrogen atom, [H]	387.1
O-H	NCC1CCN(C[O])C(=O)C1 + hydrogen atom, [H]	446.8
C-H	NCC1[CH]C(=O)N(CO)CC1 + hydrogen atom, [H]	392.6

CC(CC=O)CC(C)(C)C

bond	radicals formed	bond dissociation enthalpy (kJ/mol)
C-C	methyl radical, [CH3] + CC(C)(C)C[CH]CC=O	359.9
C-C	C[CH]CC(C)(C)C + [CH2]C=O	330.5
C-C	[CH2]C(C)CC(C)(C)C + formyl radical, [CH]=O	349.6
C-C	C[CH]CC=O + [CH2]C(C)(C)C	358.2
C-C	[CH2]C(C)CC=O + tert-butyl radical, C[C](C)C	351.9
C-C	C[C](C)CC(C)CC=O + methyl radical, [CH3]	357.1
C-H	[CH2]C(CC=O)CC(C)(C)C + hydrogen atom, [H]	422.3
C-H	C[C](CC=O)CC(C)(C)C + hydrogen atom, [H]	395.8
C-H	CC([CH]C=O)CC(C)(C)C + hydrogen atom, [H]	373.5
C-H	CC(C[C]=O)CC(C)(C)C + hydrogen atom, [H]	372.2
C-H	CC([CH]C(C)(C)C)CC=O + hydrogen atom, [H]	408.8
C-H	[CH2]C(C)(C)CC(C)CC=O + hydrogen atom, [H]	425.0

CCCPS

bond	radicals formed	bond dissociation enthalpy (kJ/mol)
C-C	methyl radical, [CH3] + [CH2]CPS	367.3
C-C	ethyl radical, [CH2]C + [CH2]PS	354.1
C-P	[CH2]CC + [PH]S	281.5
P-S	CCC[PH] + sulfanyl radical, [SH]	292.2
C-H	[CH2]CCPS + hydrogen atom, [H]	424.8
C-H	C[CH]CPS + hydrogen atom, [H]	405.9
C-H	CC[CH]PS + hydrogen atom, [H]	405.7
P-H	CCC[P]S + hydrogen atom, [H]	319.7
S-H	CCCP[S] + hydrogen atom, [H]	316.3

CC(=O)Oc1cc(C=O)on1

bond	radicals formed	bond dissociation enthalpy (kJ/mol)
C-C	methyl radical, [CH3] + O=[C]Oc1cc(C=O)on1	399.7
C-O	acetyl radical, C[C]=O + [O]c1cc(C=O)on1	336.6
C-O	CC([O])=O + O=Cc1c[c]no1	431.0
C-C	CC(=O)Oc1c[c]on1 + formyl radical, [CH]=O	425.8
C-H	[CH2]C(=O)Oc1cc(C=O)on1 + hydrogen atom, [H]	411.7
C-H	CC(=O)Oc1[c]c(C=O)on1 + hydrogen atom, [H]	512.8
C-H	CC(=O)Oc1cc([C]=O)on1 + hydrogen atom, [H]	386.0

O=C(CF)OCCO

bond	radicals formed	bond dissociation enthalpy (kJ/mol)
C-C	O=[C]OCCO + [CH2]F	380.8
C-F	[CH2]C(=O)OCCO + fluorine atom, [F]	436.3
C-O	O=[C]CF + [O]CCO	415.9
C-O	[O]C(=O)CF + [CH2]CO	386.1
C-C	[CH2]OC(=O)CF + [CH2]O	366.9
C-O	[CH2]COC(=O)CF + hydroxyl radical, [OH]	400.2
C-H	O=C([CH]F)OCCO + hydrogen atom, [H]	391.0
C-H	O=C(CF)O[CH]CO + hydrogen atom, [H]	417.5
C-H	O=C(CF)OC[CH]O + hydrogen atom, [H]	382.6
O-H	[O]CCOC(=O)CF + hydrogen atom, [H]	447.3